Calculated electron affinities of radicals (isolated molecules, 298.15 K, ±1.9 kJ/mol):

radical,anion,electron affinity (kJ/mol)
[CH2]C(=O)NC1CCC1,[CH2-]C(=O)NC1CCC1,150.5
CC(=O)[C]1CCC1N,CC(=O)[C-]1CCC1N,167.7
CC(=O)[CH]C1CCC1,CC(=O)[CH-]C1CCC1,169.8
CC(=O)[C]1CCC1CF,CC(=O)[C-]1CCC1CF,175.8
[CH2]C(=O)CC1CCC1,[CH2-]C(=O)CC1CCC1,180.6
[CH2]C(=O)C1CCC1N,[CH2-]C(=O)C1CCC1N,191.7
C=CCC1CCC1C[O],C=CCC1CCC1C[O-],193.3
[CH2]C(=O)C1CCC1CF,[CH2-]C(=O)C1CCC1CF,201.6
C#CC1CCC1C[O],C#CC1CCC1C[O-],203.4
CC(=O)[N]C1CCC1,CC(=O)[N-]C1CCC1,256.6
[C]#CCC1CCC1SC,[C-]#CCC1CCC1SC,297.2
[C]#CC1CCC1F,[C-]#CC1CCC1F,297.8
[C]#CC1CCC1SC,[C-]#CC1CCC1SC,302.6
[C]#CC1CCC1CO,[C-]#CC1CCC1CO,318.4